Distorted molecules: calculated forces (eV/Å, ±0.009) and positions (Å); atoms in the order of the SMILES, hydrogens last

**C=CC[C@H]1C=CCC[C@@H]1[S@](C)=O**

Energy above the relaxed shape: 2.62 eV

Forces:
C1 0.00 0.01 0.00
C2 -0.01 -0.03 0.06
C3 0.11 0.05 -0.08
C4 1.41 -0.49 0.03
C5 8.47 -3.04 0.13
C6 -13.76 -3.81 -1.49
C7 1.07 4.06 0.57
C8 0.18 1.51 0.33
C9 -0.02 -0.02 -0.01
S10 0.03 0.04 -0.02
C11 0.03 -0.02 0.01
O12 0.00 -0.02 0.00
H13 0.01 0.00 0.00
H14 0.00 0.00 -0.01
H15 -0.01 0.00 0.00
H16 0.00 0.00 0.00
H17 -0.01 0.00 0.02
H18 0.12 0.07 -0.02
H19 -0.50 0.22 0.01
H20 2.69 1.99 0.44
H21 0.03 -0.13 -0.02
H22 0.09 -0.54 -0.02
H23 -0.03 0.00 -0.03
H24 0.17 0.13 0.09
H25 -0.04 -0.01 0.01
H26 -0.02 0.00 0.00
H27 0.00 0.01 -0.01
H28 -0.01 0.00 0.01

Positions:
C1 2.58 0.00 2.17
C2 2.12 -0.87 1.28
C3 0.70 -1.34 1.20
C4 0.01 -0.94 -0.11
C5 -1.29 -1.67 -0.27
C6 -2.23 -0.90 -0.23
C7 -2.69 0.39 -0.09
C8 -1.45 1.05 0.49
C9 -0.17 0.58 -0.20
S10 -0.26 1.10 -1.95
C11 1.51 1.10 -2.25
O12 -0.67 2.53 -1.95
H13 1.93 0.43 2.93
H14 3.62 0.32 2.18
H15 2.80 -1.27 0.54
H16 0.67 -2.43 1.28
H17 0.13 -0.95 2.05
H18 0.67 -1.27 -0.93
H19 -1.22 -2.74 -0.39
H20 -3.38 -1.70 -0.42
H21 -2.94 0.85 -1.05
H22 -3.54 0.57 0.56
H23 -1.36 0.80 1.55
H24 -1.52 2.13 0.41
H25 0.69 1.09 0.22
H26 1.98 1.81 -1.57
H27 1.65 1.42 -3.28
H28 1.92 0.10 -2.12

**NC(=O)CO[SiH2]CO**

Energy above the relaxed shape: 3.55 eV

Forces:
N1 -0.96 -6.53 2.09
C2 1.30 -2.25 -1.04
O3 -2.02 1.76 0.35
C4 2.18 -0.58 -1.29
O5 -2.34 1.95 2.04
Si6 4.79 1.92 -1.67
C7 -11.57 -5.50 -2.82
O8 10.44 9.37 -0.13
H9 0.66 7.17 -1.83
H10 0.38 -0.47 0.17
H11 -0.25 -0.44 -0.06
H12 -0.04 0.86 1.12
H13 -0.18 -0.22 0.18
H14 -3.02 -2.57 -1.14
H15 1.45 -1.96 -1.50
H16 1.54 -0.62 1.62
H17 -2.37 -1.88 3.92

Positions:
N1 -0.16 1.91 0.23
C2 -1.35 1.52 0.75
O3 -2.36 2.13 0.65
C4 -1.46 0.07 1.24
O5 -0.10 -0.55 1.24
Si6 0.37 -1.70 0.27
C7 1.22 -0.78 -1.30
O8 2.02 -0.01 -0.82
H9 -0.07 2.78 0.03
H10 0.66 1.36 0.31
H11 -1.83 0.10 2.25
H12 -2.04 -0.52 0.48
H13 1.53 -2.35 0.91
H14 -0.54 -2.54 -0.20
H15 1.48 -1.47 -2.02
H16 0.28 -0.28 -1.97
H17 2.64 0.51 -1.70